Bonds broken and formed (computed, isolated molecules, 298.15 K, bond dissociation enthalpies in kJ/mol, machine-learned potential, ±2 kJ/mol):

COC(=O)C(O)c1ccccc1 + chloromethane (CCl) → methane (C) + COC(=O)C(O)c1ccccc1Cl: ΔH -19 kJ/mol
  broken: H-C in COC(=O)C(O)c1ccccc1 473, C-Cl in chloromethane (CCl) 350
  formed: H-C in methane (C) 438, C-Cl in COC(=O)C(O)c1ccccc1Cl 404

Cc1ccncc1C#N + hydrogen chloride (Cl) → N#Cc1cnccc1CCl + hydrogen ([H][H]): ΔH 83 kJ/mol
  broken: C-H in Cc1ccncc1C#N 380, Cl-H in hydrogen chloride (Cl) 431
  formed: C-Cl in N#Cc1cnccc1CCl 293, H-H in hydrogen ([H][H]) 435

COc1ccc(-c2cncs2)cc1 + chloromethane (CCl) → dimethyl ether (COC) + Clc1ccc(-c2cncs2)cc1: ΔH 23 kJ/mol
  broken: O-C in COc1ccc(-c2cncs2)cc1 428, C-Cl in chloromethane (CCl) 350
  formed: O-C in dimethyl ether (COC) 349, C-Cl in Clc1ccc(-c2cncs2)cc1 406